Calculated electron affinities of radicals (isolated molecules, 298.15 K, from a machine-learned potential, ±0.02 eV)

radical	anion	electron affinity (eV)
C1COC2CC[N]C2C1	C1COC2CC[N-]C2C1	0.751